Geometry of N=C(Cc1ccncc1)B(O)O, C7H9BN2O2, computed (isolated molecules, Å, at the energy minimum)

Rotational constants (GHz): 1.706, 0.587, 0.509

21
C7H9BN2O2
H 0.1975 0.9042 -2.3583
C -0.5362 -0.3336 -0.7510
B 0.4146 0.8885 2.1937
O 1.4017 1.5347 2.8520
C 0.0782 -2.6348 -1.0180
H -0.0751 3.0559 -0.2899
H 1.2729 -0.9844 -3.5357
H 0.0680 -3.6595 -0.6698
C -1.1820 0.7965 0.0111
C 0.1412 -0.0936 -1.9434
C -0.5589 -1.6425 -0.2821
N 0.7252 -2.4141 -2.1645
H 1.6127 2.3448 2.3710
H 0.2959 -0.5451 3.4865
H -1.0564 -1.8849 0.6459
C 0.7465 -1.1535 -2.6053
N 0.3285 2.6731 0.5669
C -0.1583 1.5222 0.8542
O -0.1163 -0.2698 2.6642
H -1.9610 0.3954 0.6595
H -1.6387 1.5004 -0.6871